Bond dissociation enthalpies (computed, gas phase, 298.15 K, from a machine-learned potential, ±0.6 kcal/mol):

C#Cc1cccc2ccccc12

| bond | radicals formed | bond dissociation enthalpy (kcal/mol) |
| --- | --- | --- |
| C-C | [C]#C + [c]1cccc2ccccc12 | 140.5 |
| C-H | [C]#Cc1cccc2ccccc12 + [H] | 128.9 |
| C-H | C#Cc1[c]ccc2ccccc12 + [H] | 113.9 |
| C-H | C#Cc1c[c]cc2ccccc12 + [H] | 113.0 |
| C-H | C#Cc1cc[c]c2ccccc12 + [H] | 113.2 |
| C-H | C#Cc1cccc2[c]cccc12 + [H] | 113.2 |
| C-H | C#Cc1cccc2c[c]ccc12 + [H] | 112.9 |
| C-H | C#Cc1cccc2cc[c]cc12 + [H] | 112.7 |
| C-H | C#Cc1cccc2ccc[c]c12 + [H] | 113.7 |

CC#Cc1cccc2ccccc12

| bond | radicals formed | bond dissociation enthalpy (kcal/mol) |
| --- | --- | --- |
| C-C | [CH3] + [C]#Cc1cccc2ccccc12 | 121.5 |
| C-C | [C]#CC + [c]1cccc2ccccc12 | 140.4 |
| C-H | [CH2]C#Cc1cccc2ccccc12 + [H] | 87.7 |
| C-H | CC#Cc1[c]ccc2ccccc12 + [H] | 113.8 |
| C-H | CC#Cc1c[c]cc2ccccc12 + [H] | 112.8 |
| C-H | CC#Cc1cc[c]c2ccccc12 + [H] | 113.2 |
| C-H | CC#Cc1cccc2[c]cccc12 + [H] | 113.1 |
| C-H | CC#Cc1cccc2c[c]ccc12 + [H] | 112.8 |
| C-H | CC#Cc1cccc2cc[c]cc12 + [H] | 112.7 |
| C-H | CC#Cc1cccc2ccc[c]c12 + [H] | 113.6 |

CC(=O)Nc1cccc2ccccc12

| bond | radicals formed | bond dissociation enthalpy (kcal/mol) |
| --- | --- | --- |
| C-C | [CH3] + O=[C]Nc1cccc2ccccc12 | 87.7 |
| C-N | C[C]=O + [NH]c1cccc2ccccc12 | 77.8 |
| C-N | CC([NH])=O + [c]1cccc2ccccc12 | 108.5 |
| C-H | [CH2]C(=O)Nc1cccc2ccccc12 + [H] | 97.7 |
| N-H | CC(=O)[N]c1cccc2ccccc12 + [H] | 91.1 |
| C-H | CC(=O)Nc1[c]ccc2ccccc12 + [H] | 112.9 |
| C-H | CC(=O)Nc1c[c]cc2ccccc12 + [H] | 112.7 |
| C-H | CC(=O)Nc1cc[c]c2ccccc12 + [H] | 113.7 |
| C-H | CC(=O)Nc1cccc2[c]cccc12 + [H] | 113.1 |
| C-H | CC(=O)Nc1cccc2c[c]ccc12 + [H] | 113.1 |
| C-H | CC(=O)Nc1cccc2cc[c]cc12 + [H] | 112.8 |
| C-H | CC(=O)Nc1cccc2ccc[c]c12 + [H] | 109.7 |